# Bond dissociation enthalpy by substituent (calculated, gas phase, 298.15 K, ±2 kJ/mol)

substituent,molecule,product,bond dissociation enthalpy (kJ/mol)
methoxycarbonyl,COC(=O)CNc1cccc(C(=O)OC)c1,[CH2]C(=O)OC + COC(=O)c1cccc([NH])c1,296
carboxy,COC(=O)c1cccc(NCC(=O)O)c1,COC(=O)c1cccc([NH])c1 + [CH2]C(=O)O,294
methylsulfonyl,COC(=O)c1cccc(NCS(C)(=O)=O)c1,COC(=O)c1cccc([NH])c1 + [CH2]S(C)(=O)=O,321
aminomethyl,COC(=O)c1cccc(NCCN)c1,COC(=O)c1cccc([NH])c1 + [CH2]CN,321
fluoro,COC(=O)c1cccc(NCF)c1,COC(=O)c1cccc([NH])c1 + [CH2]F,341
mercapto,COC(=O)c1cccc(NCS)c1,COC(=O)c1cccc([NH])c1 + [CH2]S,289
hydroxy,COC(=O)c1cccc(NCO)c1,COC(=O)c1cccc([NH])c1 + [CH2]O,316
methoxy,COCNc1cccc(C(=O)OC)c1,[CH2]OC + COC(=O)c1cccc([NH])c1,313
tert-butyl,COC(=O)c1cccc(NCC(C)(C)C)c1,COC(=O)c1cccc([NH])c1 + [CH2]C(C)(C)C,312
cyano,COC(=O)c1cccc(NCC#N)c1,COC(=O)c1cccc([NH])c1 + [CH2]C#N,268
H,CNc1cccc(C(=O)OC)c1,[CH3] + COC(=O)c1cccc([NH])c1,306
amino,COC(=O)c1cccc(NCN)c1,COC(=O)c1cccc([NH])c1 + [CH2]N,294
ethynyl,C#CCNc1cccc(C(=O)OC)c1,C#C[CH2] + COC(=O)c1cccc([NH])c1,255
ethyl,CCCNc1cccc(C(=O)OC)c1,[CH2]CC + COC(=O)c1cccc([NH])c1,311
acetamido,COC(=O)c1cccc(NCNC(C)=O)c1,COC(=O)c1cccc([NH])c1 + [CH2]NC(C)=O,299
hydroxymethyl,COC(=O)c1cccc(NCCO)c1,COC(=O)c1cccc([NH])c1 + [CH2]CO,315
isopropyl,COC(=O)c1cccc(NCC(C)C)c1,COC(=O)c1cccc([NH])c1 + [CH2]C(C)C,313
trifluoromethyl,COC(=O)c1cccc(NCC(F)(F)F)c1,COC(=O)c1cccc([NH])c1 + [CH2]C(F)(F)F,312
methyl,CCNc1cccc(C(=O)OC)c1,[CH2]C + COC(=O)c1cccc([NH])c1,310
acetoxy,COC(=O)c1cccc(NCOC(C)=O)c1,COC(=O)c1cccc([NH])c1 + [CH2]OC(C)=O,331

substituent,molecule,product,bond dissociation enthalpy (kJ/mol)
phenyl,C1=CN(c2ccccc2)C=CN1,[C]1=CN(c2ccccc2)C=CN1 + [H],417
mercapto,SN1C=CNC=C1,SN1C=[C]NC=C1 + [H],433
cyclobutyl,C1=CN(C2CCC2)C=CN1,[C]1=CN(C2CCC2)C=CN1 + [H],415
fluoromethyl,FCN1C=CNC=C1,FCN1C=[C]NC=C1 + [H],429
2-hydroxyethyl,OCCN1C=CNC=C1,OCCN1C=[C]NC=C1 + [H],414
carbamoyl,NC(=O)N1C=CNC=C1,NC(=O)N1C=[C]NC=C1 + [H],434
carboxymethyl,O=C(O)CN1C=CNC=C1,O=C(O)CN1C=[C]NC=C1 + [H],417
hydroxy,ON1C=CNC=C1,ON1C=[C]NC=C1 + [H],443
allyl,C=CCN1C=CNC=C1,C=CCN1C=[C]NC=C1 + [H],409
tert-butyl,CC(C)(C)N1C=CNC=C1,CC(C)(C)N1C=[C]NC=C1 + [H],412
silyl,[SiH3]N1C=CNC=C1,[SiH3]N1C=[C]NC=C1 + [H],422
hydroxymethyl,OCN1C=CNC=C1,OCN1C=[C]NC=C1 + [H],419
4-nitrophenyl,O=[N+]([O-])c1ccc(N2C=CNC=C2)cc1,O=[N+]([O-])c1ccc(N2C=[C]NC=C2)cc1 + [H],430
formyl,O=CN1C=CNC=C1,O=CN1C=[C]NC=C1 + [H],444
oxiranyl,C1=CN(C2CO2)C=CN1,[C]1=CN(C2CO2)C=CN1 + [H],417
dimethylamino,CN(C)N1C=CNC=C1,CN(C)N1C=[C]NC=C1 + [H],420
trimethylsilyl,C[Si](C)(C)N1C=CNC=C1,C[Si](C)(C)N1C=[C]NC=C1 + [H],416
propynyl,CC#CN1C=CNC=C1,CC#CN1C=[C]NC=C1 + [H],420
methylsulfonyl,CS(=O)(=O)N1C=CNC=C1,CS(=O)(=O)N1C=[C]NC=C1 + [H],448
4-aminophenyl,Nc1ccc(N2C=CNC=C2)cc1,Nc1ccc(N2C=[C]NC=C2)cc1 + [H],408

substituent,molecule,product,bond dissociation enthalpy (kJ/mol)
nitro,COCCCC[N+](=O)[O-],[CH2]COC + [CH2]C[N+](=O)[O-],387
methyl,CCCCCOC,[CH2]CC + [CH2]COC,375
H,CCCCOC,[CH2]C + [CH2]COC,374
mercapto,COCCCCS,[CH2]COC + [CH2]CS,373
bromo,COCCCCBr,[CH2]COC + [CH2]CBr,371
methoxycarbonyl,COCCCCC(=O)OC,[CH2]COC + [CH2]CC(=O)OC,376
trifluoromethyl,COCCCCC(F)(F)F,[CH2]COC + [CH2]CC(F)(F)F,381
benzyl,COCCCCCc1ccccc1,[CH2]COC + [CH2]CCc1ccccc1,377
ethyl,CCCCCCOC,[CH2]CCC + [CH2]COC,373
hydroxy,COCCCCO,[CH2]COC + [CH2]CO,385
acetoxy,COCCCCOC(C)=O,[CH2]COC + [CH2]COC(C)=O,383
cyano,COCCCCC#N,[CH2]COC + [CH2]CC#N,385
fluoro,COCCCCF,[CH2]COC + [CH2]CF,383
hydroxymethyl,COCCCCCO,[CH2]COC + [CH2]CCO,377
chloro,COCCCCCl,[CH2]COC + [CH2]CCl,378
carboxy,COCCCCC(=O)O,[CH2]COC + [CH2]CC(=O)O,379
phenyl,COCCCCc1ccccc1,[CH2]COC + [CH2]Cc1ccccc1,378
carbamoyl,COCCCCC(N)=O,[CH2]COC + [CH2]CC(N)=O,379
acetyl,COCCCCC(C)=O,[CH2]COC + [CH2]CC(C)=O,378
cyclopropyl,COCCCCC1CC1,[CH2]COC + [CH2]CC1CC1,376